Computed positions (Å) and forces (kJ/mol/Å, ±0.9), distorted molecules. Atoms in the order of the SMILES, hydrogens last

FC(F)(F)O[C@H]1CC[C@H]1[C@@H]1CO1

Energy above the relaxed shape: 31.3 kJ/mol

F1: at (-0.857, 3.217, -1.212); force (-0.3, -0.6, -0.4)
C2: at (-0.270, 2.687, -0.132); force (0.7, 2.3, -1.3)
F3: at (-1.252, 2.442, 0.748); force (-1.5, -1.2, 1.5)
F4: at (0.535, 3.595, 0.387); force (1.0, 0.0, 0.4)
O5: at (0.444, 1.594, -0.418); force (-2.0, 6.7, 3.4)
C6: at (-0.316, 0.475, -0.893); force (-34.8, 54.6, 99.7)
C7: at (0.527, -0.606, -1.445); force (36.2, -9.6, -540.6)
C8: at (-0.370, -1.651, -0.855); force (-25.5, -48.2, 95.5)
C9: at (-0.823, -0.558, 0.140); force (-63.8, 0.1, 50.0)
C10: at (-0.072, -0.531, 1.441); force (0.4, -1.5, -0.3)
C11: at (1.197, -1.218, 1.674); force (1.2, -1.0, 0.7)
O12: at (-0.030, -1.762, 2.167); force (0.2, 1.5, -0.3)
H13: at (-1.116, 0.830, -1.540); force (11.5, -10.2, -10.2)
H14: at (0.589, -0.601, -2.638); force (-3.3, -2.9, 227.7)
H15: at (1.537, -0.597, -1.134); force (83.2, 1.6, 74.5)
H16: at (-1.191, -1.974, -1.490); force (10.5, 10.5, -11.9)
H17: at (0.107, -2.528, -0.425); force (-8.5, -2.4, 4.9)
H18: at (-1.889, -0.511, 0.356); force (-3.3, -0.6, 5.7)
H19: at (-0.282, 0.330, 2.065); force (-0.5, 0.4, -0.4)
H20: at (1.867, -0.837, 2.434); force (-0.5, -0.1, -0.1)
H21: at (1.661, -1.791, 0.881); force (-0.7, 0.6, 1.6)

Bond to hydrogen, length, relaxed length, force on H away from its neighbour:
C6–H13 1.088 1.088 -5.7
C7–H14 1.195 1.087 -227.6
C7–H15 1.057 1.089 101.4
C8–H16 1.087 1.087 -4.1
C8–H17 1.087 1.087 0.1
C9–H18 1.089 1.089 4.3
C10–H19 1.084 1.084 0.2
C11–H20 1.082 1.082 -0.4
C11–H21 1.083 1.083 -1.8

CC(C)N[C@H](S)C(=O)O

Energy above the relaxed shape: 327.2 kJ/mol

C1: at (-1.999, -0.515, 0.606); force (175.2, -121.8, 324.5)
C2: at (-1.147, 0.493, 0.130); force (292.6, 467.7, -341.6)
C3: at (-1.702, 1.278, -1.129); force (-647.3, -417.6, 439.8)
N4: at (0.097, 0.065, -0.435); force (259.8, -408.3, 183.5)
C5: at (1.090, -0.510, 0.632); force (-366.9, -356.8, -251.7)
S6: at (1.559, 0.498, 1.966); force (100.7, 100.3, -9.7)
C7: at (2.206, -1.197, -0.184); force (43.5, -269.5, 521.2)
O8: at (2.792, -2.241, 0.082); force (-167.8, -1.2, -52.9)
O9: at (2.763, -0.301, -0.826); force (545.2, 317.3, -598.8)
H10: at (-2.193, -1.237, -0.033); force (-68.5, -301.3, -389.4)
H11: at (-1.489, -1.150, 1.360); force (-80.8, 89.7, 59.3)
H12: at (-2.917, -0.118, 0.794); force (-235.0, 93.9, 160.6)
H13: at (-0.757, 1.226, 0.819); force (-121.3, 47.1, 118.2)
H14: at (-1.079, 1.969, -1.408); force (298.5, 388.7, -157.8)
H15: at (-2.805, 1.658, -0.741); force (263.4, -39.8, -145.1)
H16: at (-1.848, 0.473, -1.842); force (-12.0, 32.8, -49.7)
H17: at (0.689, 0.724, -0.847); force (9.2, 179.6, -96.4)
H18: at (0.514, -1.405, 1.000); force (62.6, 96.5, 31.0)
H19: at (2.293, 1.273, 1.112); force (-19.9, -4.9, 74.2)
H20: at (3.679, -0.673, -1.297); force (-331.4, 107.8, 180.7)

Bond to hydrogen, length, relaxed length, force on H away from its neighbour:
C1–H10 0.983 1.090 487.7
C1–H11 1.110 1.089 -48.2
C1–H12 1.018 1.090 278.3
C2–H13 1.079 1.097 63.6
C3–H14 0.971 1.090 513.3
C3–H15 1.229 1.088 -294.4
C3–H16 1.085 1.089 9.9
N4–H17 0.977 1.012 167.4
C5–H18 1.126 1.086 -98.6
S6–H19 1.367 1.339 -59.8
O9–H20 1.095 0.965 -391.5

C#C[C@H]1N[C@H]1[C@@H]1CO1

Energy above the relaxed shape: 534.4 kJ/mol

C1: at (2.738, -0.438, 0.394); force (977.0, 44.7, 754.4)
C2: at (1.888, -0.472, -0.370); force (-216.9, -40.8, -162.9)
C3: at (0.863, -0.531, -1.230); force (-246.4, -129.1, -353.8)
N4: at (-0.336, -1.525, -1.000); force (165.3, 69.4, 276.9)
C5: at (-0.427, 0.010, -0.834); force (-189.0, -213.7, -604.8)
C6: at (-0.625, 0.505, 0.400); force (-306.7, 490.9, 910.8)
C7: at (-2.098, 1.182, 1.011); force (664.9, 43.9, -2358.7)
O8: at (-1.000, 1.955, 0.460); force (10.6, -118.9, 98.4)
H9: at (3.810, -0.390, 1.139); force (-409.9, -17.6, -271.1)
H10: at (1.236, -0.529, -2.271); force (-89.2, 15.0, 41.8)
H11: at (-0.151, -1.929, 0.046); force (-53.6, 120.0, -288.0)
H12: at (-1.111, 0.483, -1.663); force (142.7, -88.9, 163.4)
H13: at (-0.069, 0.279, 1.422); force (-50.7, -0.3, -278.2)
H14: at (-2.799, 1.029, 0.209); force (-73.1, 6.6, 53.2)
H15: at (-2.235, 1.087, 1.809); force (-324.8, -181.2, 2018.7)

Bond to hydrogen, length, relaxed length, force on H away from its neighbour:
C1–H9 1.306 1.061 -491.6
C3–H10 1.106 1.081 -69.4
N4–H11 1.136 1.016 -316.5
C5–H12 1.174 1.083 -234.3
C6–H13 1.185 1.085 -263.6
C7–H14 1.076 1.083 7.0
C7–H15 0.815 1.082 2051.7

C1CON([C@H]2CO2)C1

Energy above the relaxed shape: 68.8 kJ/mol

C1: at (-0.760, -1.699, -0.408); force (365.6, -172.1, -93.5)
C2: at (0.336, -0.878, -1.270); force (-145.9, -115.1, 170.3)
O3: at (1.266, -0.409, -0.282); force (-131.3, -58.6, 4.3)
N4: at (0.436, -0.152, 0.881); force (235.4, 376.8, 35.6)
C5: at (0.132, 1.289, 0.896); force (-45.9, 5.1, -2.7)
C6: at (0.899, 2.289, 0.150); force (-131.2, -162.6, 41.6)
O7: at (-0.439, 1.930, -0.308); force (85.1, -32.5, 67.0)
C8: at (-0.701, -0.955, 0.910); force (-330.8, -117.7, 29.8)
H9: at (-1.667, -1.817, -0.953); force (-81.7, 24.8, 0.3)
H10: at (-0.304, -2.751, -0.264); force (-81.2, 145.0, -19.3)
H11: at (0.855, -1.487, -1.975); force (38.1, -32.6, -34.4)
H12: at (-0.222, -0.100, -1.731); force (1.7, 101.3, -49.1)
H13: at (-0.403, 1.621, 1.815); force (48.2, -59.0, -68.0)
H14: at (1.699, 1.934, -0.415); force (91.2, -63.4, -109.1)
H15: at (1.039, 3.257, 0.498); force (-18.2, 154.2, 73.7)
H16: at (-1.639, -0.328, 0.986); force (95.7, -48.9, 16.5)
H17: at (-0.690, -1.667, 1.771); force (5.1, 55.6, -62.7)

Bond to hydrogen, length, relaxed length, force on H away from its neighbour:
C1–H9 1.065 1.087 66.7
C1–H10 1.156 1.088 -166.4
C2–H11 1.066 1.087 59.9
C2–H12 1.063 1.091 94.6
C5–H13 1.114 1.084 -96.8
C6–H14 1.042 1.080 150.8
C6–H15 1.038 1.082 166.0
C8–H16 1.131 1.090 -105.4
C8–H17 1.117 1.086 -83.7